Conformers (calculated, gas phase, atoms numbered as in the SMILES, hydrogens last, ±0.1 kcal/mol)

**CC(C)C[C@H](F)[S@](C)=O**

conformer,shape,energy above the lowest (kcal/mol)
1,C1-C2-C4-C5 -62°; C2-C4-C5-F6 -59°; C4-C5-S7-C8 167°,0.00
2,C1-C2-C4-C5 59°; C2-C4-C5-F6 -179°; C4-C5-S7-C8 162°,0.19
3,C1-C2-C4-C5 -175°; C2-C4-C5-F6 -84°; C4-C5-S7-C8 61°,0.42
4,C1-C2-C4-C5 -173°; C2-C4-C5-F6 -73°; C4-C5-S7-C8 168°,1.12
5,C1-C2-C4-C5 -61°; C2-C4-C5-F6 -69°; C4-C5-S7-C8 167°,1.56

**CC(C)C[C@H](F)[S@@](C)=O**

conformer,shape,energy above the lowest (kcal/mol)
1,C1-C2-C4-C5 -63°; C2-C4-C5-F6 -64°; C4-C5-S7-C8 -177°,0.00
2,C1-C2-C4-C5 -179°; C2-C4-C5-F6 -177°; C4-C5-S7-C8 174°,0.99
3,C1-C2-C4-C5 63°; C2-C4-C5-F6 -75°; C4-C5-S7-C8 -176°,1.20
4,C1-C2-C4-C5 -65°; C2-C4-C5-F6 -61°; C4-C5-S7-C8 -82°,1.65
5,C1-C2-C4-C5 -175°; C2-C4-C5-F6 -78°; C4-C5-S7-C8 -82°,2.63

**CC(C)C[C@H](F)[Si](C)(C)C**

conformer,shape,energy above the lowest (kcal/mol)
1,C1-C2-C4-C5 -63°; C2-C4-C5-F6 -57°; C4-C5-Si7-C8 178°,0.00
2,C1-C2-C4-C5 -173°; C2-C4-C5-F6 -74°; C4-C5-Si7-C8 -64°,0.90
3,C1-C2-C4-C5 -179°; C2-C4-C5-F6 -179°; C4-C5-Si7-C8 160°,1.02
4,C1-C2-C4-C5 64°; C2-C4-C5-F6 -70°; C4-C5-Si7-C8 -64°,1.56

**CC(C)C[C@H](F)c1ccc(C(F)(F)F)cc1**

conformer,shape,energy above the lowest (kcal/mol)
1,C1-C2-C4-C5 -61°; C2-C4-C5-F6 -58°; C4-C5-C7-C8 -79°; C9-C10-C11-F12 -31°,0.00
2,C1-C2-C4-C5 -175°; C2-C4-C5-F6 -175°; C4-C5-C7-C8 -101°; C9-C10-C11-F12 31°,0.28
3,C1-C2-C4-C5 -65°; C2-C4-C5-F6 72°; C4-C5-C7-C8 -69°; C9-C10-C11-F12 154°,0.87
4,C1-C2-C4-C5 64°; C2-C4-C5-F6 -72°; C4-C5-C7-C8 -82°; C9-C10-C11-F12 -87°,1.04
5,C1-C2-C4-C5 89°; C2-C4-C5-F6 64°; C4-C5-C7-C8 103°; C9-C10-C11-F12 -34°,1.33